Calculated conformers (isolated molecules, atoms numbered as in the SMILES, hydrogens last, ±0.4 kJ/mol)

**CC(C)/C=C/C1CCC1**

| conformer | shape | energy above the lowest (kJ/mol) |
| --- | --- | --- |
| 1 | C1-C2-C4-C5 120°; C4-C5-C6-C7 -127° | 0.00 |
| 2 | C1-C2-C4-C5 -3°; C4-C5-C6-C7 126° | 1.30 |
| 3 | C1-C2-C4-C5 -1°; C4-C5-C6-C7 132° | 5.67 |
| 4 | C1-C2-C4-C5 118°; C4-C5-C6-C7 -53° | 8.27 |

**CC(C)/C=C\C1CCC1**

| conformer | shape | energy above the lowest (kJ/mol) |
| --- | --- | --- |
| 1 | C1-C2-C4-C5 -122°; C4-C5-C6-C7 122° | 0.00 |
| 2 | C1-C2-C4-C5 117°; C4-C5-C6-C7 178° | 7.64 |
| 3 | C1-C2-C4-C5 -119°; C4-C5-C6-C7 55° | 10.52 |
| 4 | C1-C2-C4-C5 66°; C4-C5-C6-C7 122° | 11.54 |
| 5 | C1-C2-C4-C5 -32°; C4-C5-C6-C7 -180° | 16.17 |

**O=C(CBr)/N=C\c1ccccc1**

| conformer | shape | energy above the lowest (kJ/mol) |
| --- | --- | --- |
| 1 | O1-C2-C3-Br4 -127°; O1-C2-N5-C6 85°; N5-C6-C7-C8 161° | 0.00 |
| 2 | O1-C2-C3-Br4 -122°; O1-C2-N5-C6 82°; N5-C6-C7-C8 164° | 0.14 |
| 3 | O1-C2-C3-Br4 121°; O1-C2-N5-C6 102°; N5-C6-C7-C8 -24° | 7.58 |
| 4 | O1-C2-C3-Br4 112°; O1-C2-N5-C6 100°; N5-C6-C7-C8 158° | 7.74 |
| 5 | O1-C2-C3-Br4 -102°; O1-C2-N5-C6 -98°; N5-C6-C7-C8 18° | 8.14 |

**C#Cc1cc(C=C)ccn1**

| conformer | shape | energy above the lowest (kJ/mol) |
| --- | --- | --- |
| 1 | C4-C5-C6-C7 176° | 0.00 |
| 2 | C4-C5-C6-C7 5° | 0.13 |

**C1N[C@@H]2SCC[C@H]2CO1**

| conformer | shape | energy above the lowest (kJ/mol) |
| --- | --- | --- |
| 1 | S4 on C3 equatorial; C6 on C7 equatorial | 0.00 |
| 2 | S4 on C3 equatorial; C6 on C7 equatorial | 17.05 |
| 3 | differs in other angles | 25.61 |

**C[C@]1(S)CC[C@@H](OCc2ccccc2[N+](=O)[O-])CC1**

| conformer | shape | energy above the lowest (kJ/mol) |
| --- | --- | --- |
| 1 | C1-C2-S3-H23 55°; C5-C6-O7-C8 -158°; C6-O7-C8-C9 80°; O7-C8-C9-C10 16°; C13-C14-N15-O16 154°; C1 on C2 equatorial; S3 on C2 axial; O7 on C6 equatorial | 0.00 |
| 2 | C1-C2-S3-H23 55°; C5-C6-O7-C8 -66°; C6-O7-C8-C9 101°; O7-C8-C9-C10 17°; C13-C14-N15-O16 -26°; C1 on C2 equatorial; S3 on C2 axial; O7 on C6 equatorial | 0.82 |
| 3 | C1-C2-S3-H23 -53°; C5-C6-O7-C8 -80°; C6-O7-C8-C9 -74°; O7-C8-C9-C10 -58°; C13-C14-N15-O16 135°; C1 on C2 equatorial; S3 on C2 axial; O7 on C6 equatorial | 3.92 |
| 4 | C1-C2-S3-H23 177°; C5-C6-O7-C8 -73°; C6-O7-C8-C9 -65°; O7-C8-C9-C10 128°; C13-C14-N15-O16 129°; C1 on C2 equatorial; S3 on C2 axial; O7 on C6 equatorial | 3.96 |